Conformers of CC[C@H]1CCC[C@@H](C(C)=O)N1, calculated (gas phase, atoms numbered as in the SMILES, hydrogens last, machine-learned potential, ±0.004 eV)

{"conformer": "1", "shape": "C1-C2-C3-C4 177°; C6-C7-C8-C9 -41°; C2 on C3 equatorial; C8 on C7 equatorial", "delta_e_ev": 0.000}
{"conformer": "2", "shape": "C1-C2-C3-C4 64°; C6-C7-C8-C9 -42°; C2 on C3 equatorial; C8 on C7 equatorial", "delta_e_ev": 0.013}
{"conformer": "3", "shape": "C1-C2-C3-C4 -60°; C6-C7-C8-C9 -42°; C2 on C3 equatorial; C8 on C7 equatorial", "delta_e_ev": 0.039}
{"conformer": "4", "shape": "C1-C2-C3-C4 178°; C6-C7-C8-C9 53°; C2 on C3 equatorial; C8 on C7 equatorial", "delta_e_ev": 0.049}
{"conformer": "5", "shape": "C1-C2-C3-C4 65°; C6-C7-C8-C9 56°; C2 on C3 equatorial; C8 on C7 equatorial", "delta_e_ev": 0.058}